## Computed geometry (gas phase, Å, at the energy minimum)

30
C11H18S
H -0.5615 0.8791 1.6704
C -2.2346 0.1024 -0.8413
H 2.0735 -1.5432 -1.5138
C -1.1202 -0.7788 -0.3653
H -3.6273 -0.3094 0.6841
C -3.4138 0.2236 -0.2335
C -0.8948 -1.8797 -1.4118
H 0.5238 0.3811 -1.0969
H -2.0524 0.6504 -1.7619
H -1.8164 -2.4379 -1.5739
C -0.2633 2.4780 0.2811
H -0.6110 -1.4247 -2.3643
C 0.1495 1.1418 0.8817
C 2.3776 0.0744 0.7899
H 0.4229 2.7584 -0.5209
H 0.9297 -1.4211 1.3062
H -0.2317 3.2649 1.0353
H 3.1524 -0.3551 1.4241
C 1.2992 -0.9280 0.3996
H -1.2711 2.4450 -0.1277
H 2.5103 -2.6263 -0.1883
H 2.8614 0.4501 -0.1157
H -1.4227 -1.2508 0.5748
H 1.5511 1.0186 2.5568
C 1.7141 -1.9976 -0.5871
H -4.1920 0.8583 -0.6326
C 0.1867 -0.0197 -0.1287
S 0.3389 -3.1147 -0.9500
H 2.0390 2.1695 1.3285
C 1.5827 1.1915 1.4814
SMILES: C=C[C@H]1CSC[C@H]2CC[C@@H](C)[C@@H]21